Reaction thermochemistry, calculated (isolated molecules, 298.15 K, ±0.7 kcal/mol)

{"reaction": "CN=CC=NC(=O)CC(=O)OC + water, O -> COC(=O)CC(=O)N=CC=O + methylamine, CN", "reaction_enthalpy_kcal_per_mol": 8.2, "gibbs_energy_of_reaction_kcal_per_mol": 6.3}
{"reaction": "COC(=O)CC(=O)N=CC(O)OC -> COC(=O)CC(=O)N=CC=O + methanol, CO", "reaction_enthalpy_kcal_per_mol": 13.3, "gibbs_energy_of_reaction_kcal_per_mol": 0.3}
{"reaction": "methanol, CO + O=C(O)CC(=O)N=C[SiH3] -> COC(=O)CC(=O)N=C[SiH3] + water, O", "reaction_enthalpy_kcal_per_mol": -5.3, "gibbs_energy_of_reaction_kcal_per_mol": -4.0}
{"reaction": "COC(=O)CC(=O)NC[SiH3] -> COC(=O)CC(=O)N=C[SiH3] + hydrogen, [H][H]", "reaction_enthalpy_kcal_per_mol": 37.9, "gibbs_energy_of_reaction_kcal_per_mol": 29.7}
{"reaction": "COC=NC(=O)Cc1ccc(C#N)c([N+](=O)[O-])c1 + water, O -> COC=NC(=O)Cc1ccc(C#N)cc1 + nitric acid, O[N+](=O)[O-]", "reaction_enthalpy_kcal_per_mol": 24.5, "gibbs_energy_of_reaction_kcal_per_mol": 22.5}
{"reaction": "COC=NC(=O)Cc1ccc(C#N)c(Cl)c1 + hydrogen chloride, Cl -> COC=NC(=O)Cc1ccc(C#N)cc1 + chlorine, ClCl", "reaction_enthalpy_kcal_per_mol": 27.5, "gibbs_energy_of_reaction_kcal_per_mol": 26.7}
{"reaction": "ethane, CC + COC=NC=O -> COC=NC(C)=O + methane, C", "reaction_enthalpy_kcal_per_mol": -9.8, "gibbs_energy_of_reaction_kcal_per_mol": -9.3}
{"reaction": "CC(=O)N=COCCl + hydrogen chloride, Cl -> COC=NC(C)=O + chlorine, ClCl", "reaction_enthalpy_kcal_per_mol": 28.0, "gibbs_energy_of_reaction_kcal_per_mol": 27.4}
{"reaction": "COCC(=O)N=Cc1ccc(N)cc1Cl + hydrogen chloride, Cl -> COCC(=O)N=Cc1ccc(N)cc1 + chlorine, ClCl", "reaction_enthalpy_kcal_per_mol": 27.9, "gibbs_energy_of_reaction_kcal_per_mol": 27.2}
{"reaction": "CCOC + Nc1ccc(C=NC=O)cc1 -> COCC(=O)N=Cc1ccc(N)cc1 + methane, C", "reaction_enthalpy_kcal_per_mol": -7.6, "gibbs_energy_of_reaction_kcal_per_mol": -5.0}
{"reaction": "COCCC(=O)NCB(O)O -> COCCC(=O)N=CB(O)O + hydrogen, [H][H]", "reaction_enthalpy_kcal_per_mol": 37.7, "gibbs_energy_of_reaction_kcal_per_mol": 29.2}
{"reaction": "CC(=O)N=CB(O)O + CCOC -> COCCC(=O)N=CB(O)O + methane, C", "reaction_enthalpy_kcal_per_mol": -3.8, "gibbs_energy_of_reaction_kcal_per_mol": 0.0}
{"reaction": "N#CCC=NC(=O)CCOCCl + hydrogen chloride, Cl -> COCCC(=O)N=CCC#N + chlorine, ClCl", "reaction_enthalpy_kcal_per_mol": 31.8, "gibbs_energy_of_reaction_kcal_per_mol": 30.6}
{"reaction": "COCCC(=O)N=CC(Cl)C#N + hydrogen chloride, Cl -> COCCC(=O)N=CCC#N + chlorine, ClCl", "reaction_enthalpy_kcal_per_mol": 20.4, "gibbs_energy_of_reaction_kcal_per_mol": 20.1}
{"reaction": "CC(=O)NC=NC=O + CCCOC -> COCCC(=O)N=CNC(C)=O + methane, C", "reaction_enthalpy_kcal_per_mol": -10.3, "gibbs_energy_of_reaction_kcal_per_mol": -7.5}
{"reaction": "acetic acid, CC(=O)O + COCCC(=O)N=CN -> COCCC(=O)N=CNC(C)=O + water, O", "reaction_enthalpy_kcal_per_mol": 1.4, "gibbs_energy_of_reaction_kcal_per_mol": 3.4}